Reaction enthalpies from bond strengths (calculated, isolated molecules, 298.15 K, bond dissociation enthalpies in kJ/mol, ±1.8 kJ/mol):

C#CCOCO + F → OCOCF + C#C: ΔH 30 kJ/mol
  broken: C-C in C#CCOCO 503, F-H in F 570
  formed: C-F in OCOCF 486, C-H in C#C 557